Calculated positions (nm) and forces (kJ/mol/nm, ±9), distorted molecules. Atoms in the order of the SMILES, hydrogens last

FC(F)(F)c1ccc([C@@H]2CC[C@H](Cl)C2)cc1:

Energy above the relaxed shape: 51.2 kJ/mol

{"atoms": ["F", "C", "F", "F", "C", "C", "C", "C", "C", "C", "C", "C", "Cl", "C", "C", "C", "H", "H", "H", "H", "H", "H", "H", "H", "H", "H", "H", "H"],
 "positions": [[-0.469, 0.1641, -0.0658], [-0.3634, 0.234, -0.1109], [-0.3758, 0.3573, -0.0559], [-0.375, 0.2458, -0.2409], [-0.2402, 0.1684, -0.064], [-0.2257, 0.0292, -0.0574], [-0.1098, -0.0293, -0.0169], [0.0023, 0.0491, 0.0059], [0.1409, -0.0159, 0.0417], [0.1957, -0.1038, -0.0726], [0.2791, -0.2041, 0.0035], [0.1999, -0.2366, 0.1227], [0.0713, -0.3582, 0.0781], [0.1325, -0.1065, 0.1658], [-0.001, 0.1881, -0.0089], [-0.1253, 0.2459, -0.044], [-0.3154, -0.0327, -0.0693], [-0.1023, -0.1397, -0.0085], [0.2089, 0.0638, 0.0638], [0.249, -0.0473, -0.1462], [0.1158, -0.1561, -0.1196], [0.3081, -0.2891, -0.0587], [0.3767, -0.1562, 0.0379], [0.2542, -0.2892, 0.2074], [0.1854, -0.064, 0.2452], [0.0323, -0.1219, 0.2008], [0.0803, 0.2505, 0.0079], [-0.1321, 0.3547, -0.0474]],
 "forces": [[-355.0, -62.0, -311.0], [-812.0, 152.0, 1808.0], [102.0, -183.0, -484.0], [25.0, 111.0, -746.0], [2233.0, -122.0, -487.0], [-2227.0, 149.0, 233.0], [879.0, -1067.0, -32.0], [2580.0, 138.0, 303.0], [-2165.0, 338.0, -526.0], [30.0, 335.0, 1149.0], [2477.0, 412.0, -875.0], [-452.0, -1504.0, 2200.0], [39.0, 52.0, -42.0], [-161.0, -633.0, -1203.0], [-3059.0, -1194.0, -508.0], [369.0, 364.0, 447.0], [398.0, 221.0, -182.0], [-97.0, 864.0, 11.0], [417.0, 479.0, -71.0], [330.0, 275.0, -382.0], [-691.0, -297.0, -459.0], [-84.0, -70.0, 268.0], [-1056.0, -407.0, -313.0], [-491.0, 739.0, -1143.0], [919.0, 653.0, 1225.0], [-437.0, -160.0, 16.0], [1343.0, 722.0, 262.0], [-54.0, -305.0, -158.0]]}

Cc1ccc(CO/C=C\F)cc1:

Energy above the relaxed shape: 534.8 kJ/mol

{"atoms": ["C", "C", "C", "C", "C", "C", "O", "C", "C", "F", "C", "C", "H", "H", "H", "H", "H", "H", "H", "H", "H", "H", "H"],
 "positions": [[-0.3161, 0.0881, 0.1769], [-0.1754, 0.0621, 0.1068], [-0.1717, 0.0416, -0.0168], [-0.032, 0.0125, -0.0858], [0.0789, 0.0608, -0.0184], [0.1965, 0.0694, -0.085], [0.213, -0.0587, -0.1716], [0.2261, -0.1659, -0.111], [0.201, -0.278, -0.1653], [0.1488, -0.305, -0.3112], [0.0567, 0.1036, 0.1037], [-0.0706, 0.1169, 0.1772], [-0.3145, 0.1151, 0.2722], [-0.3726, -0.0072, 0.1819], [-0.3618, 0.1489, 0.1165], [-0.2575, 0.0204, -0.0697], [-0.0313, -0.0037, -0.2004], [0.2936, 0.0774, -0.0078], [0.2164, 0.1423, -0.1605], [0.248, -0.1557, -0.0033], [0.1867, -0.3925, -0.1226], [0.1438, 0.1447, 0.1598], [-0.063, 0.1629, 0.2743]],
 "forces": [[2696.0, -6111.0, -1707.0], [-3520.0, 3790.0, 9022.0], [5663.0, -3670.0, -8061.0], [-4701.0, 1910.0, -1047.0], [-5008.0, -1644.0, -1355.0], [7819.0, -2252.0, -1216.0], [-41.0, 7320.0, -2262.0], [420.0, -863.0, 4273.0], [-2621.0, -9118.0, -3190.0], [1409.0, 1616.0, 3400.0], [-588.0, 3040.0, 6737.0], [4707.0, -1369.0, -2439.0], [651.0, 1692.0, 3746.0], [180.0, 338.0, -424.0], [-2820.0, 3441.0, -2820.0], [-1535.0, -491.0, -1254.0], [42.0, -93.0, 2158.0], [-2220.0, -381.0, -1835.0], [-475.0, 653.0, -278.0], [114.0, -838.0, -398.0], [910.0, 3580.0, -722.0], [-506.0, -286.0, -426.0], [-575.0, -263.0, 98.0]]}

C=C[C@@H]1C[C@@H]1/C=C\NC(C)=O:

Energy above the relaxed shape: 568.4 kJ/mol

{"atoms": ["C", "C", "C", "C", "C", "C", "C", "N", "C", "C", "O", "H", "H", "H", "H", "H", "H", "H", "H", "H", "H", "H", "H", "H"],
 "positions": [[-0.2232, 0.1165, 0.1174], [-0.1232, 0.1224, 0.0047], [0.0011, 0.204, 0.0115], [0.0506, 0.2672, -0.1157], [0.119, 0.1499, -0.0834], [0.1029, 0.0275, -0.1791], [0.0774, -0.1068, -0.1486], [0.0573, -0.1211, -0.0032], [0.0251, -0.2623, 0.0284], [-0.0052, -0.2839, 0.1882], [0.0252, -0.3454, -0.0498], [-0.1723, 0.1513, 0.2072], [-0.2924, 0.0706, 0.1022], [-0.1731, 0.0745, -0.0936], [0.0404, 0.2316, 0.0927], [-0.024, 0.2596, -0.2129], [0.1192, 0.3523, -0.1052], [0.2256, 0.1532, -0.05], [0.1154, 0.0436, -0.2811], [0.0792, -0.1805, -0.2156], [0.0399, -0.0624, 0.0651], [0.0303, -0.1987, 0.2522], [-0.1056, -0.2872, 0.2062], [0.0483, -0.3717, 0.2218]],
 "forces": [[18887.0, 9062.0, -1290.0], [-5276.0, -244.0, 2146.0], [-1958.0, -4083.0, -7318.0], [-1946.0, 2742.0, -2924.0], [1277.0, -4706.0, -438.0], [-632.0, -2084.0, 1648.0], [511.0, 8520.0, 5446.0], [511.0, -9170.0, -5506.0], [226.0, 6261.0, 6006.0], [3152.0, 1579.0, -1526.0], [-60.0, -4098.0, -3623.0], [-1182.0, -91.0, 259.0], [-13754.0, -8807.0, -2191.0], [1930.0, 1316.0, 1880.0], [2128.0, 2299.0, 6174.0], [1957.0, 584.0, 2592.0], [-1094.0, 262.0, -278.0], [-1117.0, 282.0, 145.0], [334.0, 768.0, -1582.0], [-212.0, -3017.0, -1802.0], [-884.0, 4018.0, 2966.0], [-13.0, -539.0, -861.0], [-2608.0, -559.0, 170.0], [-178.0, -294.0, -93.0]]}

O=C(O)C/C=C\c1cccc([SiH3])c1:

Energy above the relaxed shape: 175.9 kJ/mol

{"atoms": ["O", "C", "O", "C", "C", "C", "C", "C", "C", "C", "C", "Si", "C", "H", "H", "H", "H", "H", "H", "H", "H", "H", "H", "H", "H"],
 "positions": [[-0.1758, -0.1025, -0.2188], [-0.0776, -0.0847, -0.2791], [-0.0754, -0.0663, -0.4187], [0.0571, -0.0911, -0.225], [0.1118, 0.0452, -0.2151], [0.1206, 0.1292, -0.0954], [0.0866, 0.0947, 0.0331], [0.1761, 0.1297, 0.1328], [0.1405, 0.103, 0.2656], [0.0263, 0.0294, 0.2979], [-0.0653, -0.0088, 0.1923], [-0.2163, -0.1105, 0.2255], [-0.0329, 0.0252, 0.0572], [-0.1733, -0.0622, -0.4437], [0.1229, -0.1425, -0.2911], [0.0578, -0.1345, -0.1329], [0.1528, 0.0957, -0.3174], [0.1683, 0.2263, -0.1208], [0.263, 0.1809, 0.1134], [0.1992, 0.1277, 0.3425], [0.0046, 0.0097, 0.3961], [-0.1872, -0.2493, 0.2068], [-0.3153, -0.0684, 0.1328], [-0.2545, -0.0864, 0.3709], [-0.0962, -0.0077, -0.0144]],
 "forces": [[-2684.0, -63.0, 1375.0], [1244.0, -474.0, -3326.0], [-2011.0, 131.0, 1062.0], [1270.0, 1401.0, -1380.0], [1481.0, 4823.0, 1109.0], [1123.0, -1111.0, -7762.0], [-840.0, -781.0, 1387.0], [-2563.0, -868.0, 2108.0], [-1923.0, -1551.0, -2412.0], [-540.0, 643.0, -4003.0], [1465.0, 431.0, 171.0], [486.0, 712.0, 1506.0], [1915.0, 426.0, 4520.0], [1849.0, -72.0, 380.0], [244.0, -709.0, -572.0], [-212.0, -1312.0, 2380.0], [-1087.0, -1237.0, 2563.0], [-268.0, -668.0, 575.0], [1759.0, 1048.0, -637.0], [2348.0, 1097.0, 2564.0], [-535.0, -514.0, 2146.0], [96.0, -906.0, -89.0], [-929.0, 230.0, -582.0], [1.0, -169.0, -709.0], [-1688.0, -504.0, -2374.0]]}

C=CC[C@@H](C=C)S/C=C/C(N)=O:

Energy above the relaxed shape: 374.8 kJ/mol

{"atoms": ["C", "C", "C", "C", "C", "C", "S", "C", "C", "C", "N", "O", "H", "H", "H", "H", "H", "H", "H", "H", "H", "H", "H", "H", "H"],
 "positions": [[0.2683, 0.3391, 0.1471], [0.2479, 0.251, 0.0493], [0.2224, 0.1053, 0.0723], [0.0851, 0.0625, 0.0194], [0.0733, 0.0767, -0.1285], [-0.0236, 0.1453, -0.189], [0.0644, -0.1124, 0.0687], [-0.0974, -0.1423, 0.0148], [-0.1623, -0.2581, 0.0314], [-0.2828, -0.2976, -0.0037], [-0.3579, -0.3927, -0.0001], [-0.3613, -0.1786, -0.0725], [0.2682, 0.3087, 0.2511], [0.2859, 0.4435, 0.1259], [0.2479, 0.2848, -0.0537], [0.2987, 0.0453, 0.0219], [0.2285, 0.0832, 0.179], [0.0072, 0.1203, 0.0693], [0.1489, 0.0254, -0.187], [-0.1004, 0.196, -0.1322], [-0.0287, 0.1521, -0.2967], [-0.1484, -0.0615, -0.0365], [-0.1164, -0.3428, 0.081], [-0.3024, -0.4715, 0.0271], [-0.4472, -0.4092, -0.0428]],
 "forces": [[-9.0, -39.0, 24.0], [-10.0, 37.0, -24.0], [13.0, -44.0, 51.0], [-49.0, 62.0, -25.0], [-11.0, -7.0, -44.0], [14.0, -3.0, 3.0], [-264.0, -203.0, -3.0], [7.0, 633.0, -238.0], [4622.0, -1812.0, 2441.0], [-6638.0, 13761.0, -6933.0], [-1250.0, -7543.0, 1659.0], [2991.0, -4230.0, 2509.0], [0.0, 7.0, -24.0], [4.0, 6.0, -3.0], [0.0, -5.0, 14.0], [7.0, 3.0, -3.0], [8.0, 4.0, -11.0], [-3.0, -13.0, 1.0], [4.0, -1.0, -3.0], [-15.0, 0.0, 6.0], [1.0, -3.0, 12.0], [-71.0, -50.0, -25.0], [1226.0, 91.0, 469.0], [-700.0, -1490.0, 314.0], [124.0, 839.0, -164.0]]}

CC(=O)O[C@@H](CC(F)F)c1ccccc1:

Energy above the relaxed shape: 170.3 kJ/mol

{"atoms": ["C", "C", "O", "O", "C", "C", "C", "F", "F", "C", "C", "C", "C", "C", "C", "H", "H", "H", "H", "H", "H", "H", "H", "H", "H", "H", "H"],
 "positions": [[0.2063, 0.2847, -0.0359], [0.0656, 0.2159, -0.0174], [-0.0244, 0.2468, 0.0434], [0.0741, 0.0923, -0.0847], [-0.0448, 0.0096, -0.0733], [-0.0367, -0.0864, -0.1879], [-0.0524, -0.02, -0.3159], [-0.1684, 0.0524, -0.3271], [-0.0447, -0.1105, -0.4137], [-0.0475, -0.0565, 0.058], [-0.154, -0.046, 0.145], [-0.1585, -0.104, 0.271], [-0.0448, -0.1834, 0.312], [0.0622, -0.2032, 0.2315], [0.0675, -0.135, 0.1028], [0.2781, 0.2345, 0.0188], [0.2236, 0.2954, -0.1425], [0.1958, 0.3842, 0.0119], [-0.1357, 0.0825, -0.074], [0.0475, -0.1433, -0.1776], [-0.1195, -0.1426, -0.1813], [0.0268, 0.0586, -0.3359], [-0.2387, 0.0173, 0.1244], [-0.2387, -0.1049, 0.3379], [-0.0539, -0.2374, 0.3959], [0.1501, -0.2586, 0.2578], [0.1472, -0.1431, 0.0408]],
 "forces": [[-3508.0, 1785.0, -62.0], [6698.0, -2886.0, -3640.0], [-4923.0, 2218.0, 3249.0], [-282.0, 787.0, 237.0], [-864.0, 2453.0, 187.0], [-913.0, 2811.0, 898.0], [2282.0, 3014.0, -1413.0], [-197.0, -836.0, 185.0], [-470.0, -536.0, -761.0], [2489.0, -2063.0, 1835.0], [-1219.0, 608.0, 1017.0], [3472.0, -1769.0, -639.0], [-2203.0, 1900.0, -2338.0], [1132.0, 1828.0, -3227.0], [-4342.0, 441.0, 2471.0], [1442.0, -1333.0, 601.0], [390.0, -155.0, 124.0], [100.0, -420.0, -496.0], [1328.0, -1386.0, -474.0], [2144.0, -1356.0, -190.0], [-2757.0, -2554.0, 451.0], [-615.0, -974.0, 221.0], [-117.0, 138.0, -629.0], [-1254.0, 500.0, 539.0], [-150.0, -1545.0, 3073.0], [30.0, -359.0, 339.0], [2306.0, -308.0, -1561.0]]}